Conformers (computed, gas phase, atoms numbered as in the SMILES, hydrogens last, ±0.4 kJ/mol)

C=C/C=C(/C(=O)COC)C1CCC1:

{"conformer": "1", "shape": "C1-C2-C3-C4 -180°; C3-C4-C5-O6 -168°; C4-C5-C7-O8 -67°; C5-C7-O8-C9 -65°; C3-C4-C10-C11 -27°", "delta_e_kj_per_mol": 0.00}
{"conformer": "2", "shape": "C1-C2-C3-C4 179°; C3-C4-C5-O6 -32°; C4-C5-C7-O8 -30°; C5-C7-O8-C9 -71°; C3-C4-C10-C11 42°", "delta_e_kj_per_mol": 1.05}
{"conformer": "3", "shape": "C1-C2-C3-C4 180°; C3-C4-C5-O6 -166°; C4-C5-C7-O8 179°; C5-C7-O8-C9 -75°; C3-C4-C10-C11 -133°", "delta_e_kj_per_mol": 1.31}
{"conformer": "4", "shape": "C1-C2-C3-C4 -180°; C3-C4-C5-O6 -166°; C4-C5-C7-O8 175°; C5-C7-O8-C9 77°; C3-C4-C10-C11 -134°", "delta_e_kj_per_mol": 1.34}
{"conformer": "5", "shape": "C1-C2-C3-C4 179°; C3-C4-C5-O6 -34°; C4-C5-C7-O8 -29°; C5-C7-O8-C9 178°; C3-C4-C10-C11 148°", "delta_e_kj_per_mol": 3.54}

C=C/C=C(\C(=O)COC)C1CCC1:

{"conformer": "1", "shape": "C1-C2-C3-C4 -179°; C3-C4-C5-O6 -35°; C4-C5-C7-O8 -179°; C5-C7-O8-C9 74°; C3-C4-C10-C11 14°", "delta_e_kj_per_mol": 0.00}
{"conformer": "2", "shape": "C1-C2-C3-C4 -180°; C3-C4-C5-O6 -35°; C4-C5-C7-O8 -32°; C5-C7-O8-C9 180°; C3-C4-C10-C11 28°", "delta_e_kj_per_mol": 0.32}
{"conformer": "3", "shape": "C1-C2-C3-C4 -177°; C3-C4-C5-O6 -39°; C4-C5-C7-O8 -32°; C5-C7-O8-C9 -71°; C3-C4-C10-C11 -59°", "delta_e_kj_per_mol": 0.37}
{"conformer": "4", "shape": "C1-C2-C3-C4 177°; C3-C4-C5-O6 110°; C4-C5-C7-O8 180°; C5-C7-O8-C9 75°; C3-C4-C10-C11 -116°", "delta_e_kj_per_mol": 2.45}
{"conformer": "5", "shape": "C1-C2-C3-C4 -179°; C3-C4-C5-O6 167°; C4-C5-C7-O8 -166°; C5-C7-O8-C9 -79°; C3-C4-C10-C11 14°", "delta_e_kj_per_mol": 5.11}

COC(=O)c1ccc(SCC(F)F)c(C(N)=O)c1S(N)(=O)=O:

{"conformer": "1", "shape": "C1-O2-C3-O4 4°; O2-C3-C5-C6 -59°; C7-C8-S9-C10 -103°; C8-S9-C10-C11 64°; S9-C10-C11-F12 180°; hydrogen bond N20-H···O4 2.22 Å", "delta_e_kj_per_mol": 0.00}
{"conformer": "2", "shape": "C1-O2-C3-O4 11°; O2-C3-C5-C6 -117°; C7-C8-S9-C10 -69°; C8-S9-C10-C11 -80°; S9-C10-C11-F12 -173°; hydrogen bond N20-H···O17 2.20 Å", "delta_e_kj_per_mol": 0.23}
{"conformer": "3", "shape": "C1-O2-C3-O4 4°; O2-C3-C5-C6 -58°; C7-C8-S9-C10 -106°; C8-S9-C10-C11 82°; S9-C10-C11-F12 59°; hydrogen bond N20-H···O4 2.23 Å", "delta_e_kj_per_mol": 0.63}
{"conformer": "4", "shape": "C1-O2-C3-O4 -4°; O2-C3-C5-C6 55°; C7-C8-S9-C10 -104°; C8-S9-C10-C11 83°; S9-C10-C11-F12 -59°; hydrogen bond N20-H···O4 2.11 Å", "delta_e_kj_per_mol": 11.14}
{"conformer": "5", "shape": "C1-O2-C3-O4 -10°; O2-C3-C5-C6 111°; C7-C8-S9-C10 63°; C8-S9-C10-C11 82°; S9-C10-C11-F12 -60°; hydrogen bond N20-H···O17 2.08 Å", "delta_e_kj_per_mol": 15.40}

CN[C@H](C)[C@@](n1nnnc1[N+](=O)[O-])([N+](=O)[O-])[Si](C)(C)C:

{"conformer": "1", "shape": "C1-N2-C3-C4 -57°; N2-C3-C5-N6 160°; C3-C5-N6-N7 -97°; N9-C10-N11-O12 147°; C3-C5-N14-O15 32°; hydrogen bond N2-H···O15 2.19 Å", "delta_e_kj_per_mol": 0.00}
{"conformer": "2", "shape": "C1-N2-C3-C4 -77°; N2-C3-C5-N6 -57°; C3-C5-N6-N7 -101°; N9-C10-N11-O12 -138°; C3-C5-N14-O15 -170°", "delta_e_kj_per_mol": 3.37}
{"conformer": "3", "shape": "C1-N2-C3-C4 -72°; N2-C3-C5-N6 73°; C3-C5-N6-N7 -26°; N9-C10-N11-O12 -142°; C3-C5-N14-O15 -106°; hydrogen bond N2-H···N7 2.19 Å", "delta_e_kj_per_mol": 4.67}
{"conformer": "4", "shape": "C1-N2-C3-C4 -118°; N2-C3-C5-N6 151°; C3-C5-N6-N7 -97°; N9-C10-N11-O12 -34°; C3-C5-N14-O15 -152°", "delta_e_kj_per_mol": 5.97}

NC(N)(C=O)[C@H]1CCCCN1:

{"conformer": "1", "shape": "H12-N1-C2-N3 45°; N1-C2-N3-H14 71°; N1-C2-C4-O5 -23°; N1-C2-C6-C7 175°; C2 on C6 equatorial", "delta_e_kj_per_mol": 0.00}
{"conformer": "2", "shape": "H12-N1-C2-N3 51°; N1-C2-N3-H14 51°; N1-C2-C4-O5 -22°; N1-C2-C6-C7 54°; C2 on C6 equatorial", "delta_e_kj_per_mol": 2.62}
{"conformer": "3", "shape": "H12-N1-C2-N3 -98°; N1-C2-N3-H14 -152°; N1-C2-C4-O5 -11°; N1-C2-C6-C7 70°; C2 on C6 equatorial", "delta_e_kj_per_mol": 7.13}
{"conformer": "4", "shape": "H12-N1-C2-N3 80°; N1-C2-N3-H14 -55°; N1-C2-C4-O5 25°; N1-C2-C6-C7 57°; C2 on C6 equatorial", "delta_e_kj_per_mol": 7.33}
{"conformer": "5", "shape": "H12-N1-C2-N3 169°; N1-C2-N3-H14 85°; N1-C2-C4-O5 -41°; N1-C2-C6-C7 174°; C2 on C6 equatorial", "delta_e_kj_per_mol": 9.34}

CO[C@H]1[C@H]2CCCN[C@H]2[C@H](O)CN1C(N)=O:

{"conformer": "1", "shape": "C1-O2-C3-C4 -92°; C9-C10-O11-H31 -154°; C12-N13-C14-N15 166°; N13-C14-N15-H34 -171°; C3 on C4 axial; C10 on C9 equatorial; hydrogen bond N15-H···O2 2.23 Å", "delta_e_kj_per_mol": 0.00}
{"conformer": "2", "shape": "C1-O2-C3-C4 68°; C9-C10-O11-H31 171°; C12-N13-C14-N15 170°; N13-C14-N15-H34 14°; C3 on C4 equatorial; C10 on C9 axial; hydrogen bond N15-H···O2 1.93 Å", "delta_e_kj_per_mol": 1.05}
{"conformer": "3", "shape": "C1-O2-C3-C4 171°; C9-C10-O11-H31 59°; C12-N13-C14-N15 -2°; N13-C14-N15-H34 -174°; hydrogen bond N8-H···O2 2.26 Å; hydrogen bond N15-H···O11 2.26 Å", "delta_e_kj_per_mol": 3.03}
{"conformer": "4", "shape": "C1-O2-C3-C4 171°; C9-C10-O11-H31 -135°; C12-N13-C14-N15 -180°; N13-C14-N15-H34 -33°; hydrogen bond N8-H···O2 2.28 Å; hydrogen bond O11-H···O16 2.03 Å", "delta_e_kj_per_mol": 5.01}
{"conformer": "5", "shape": "C1-O2-C3-C4 171°; C9-C10-O11-H31 156°; C12-N13-C14-N15 4°; N13-C14-N15-H34 -32°; C3 on C4 axial; C10 on C9 equatorial", "delta_e_kj_per_mol": 10.18}